**Conformers (calculated, isolated molecules, atoms numbered as in the SMILES, hydrogens last, from a machine-learned potential, ±0.4 kJ/mol)**

C1CC[C@@H]2[C@@H](C1)[C@@H]1CCNC[C@H]21:

| conformer | shape | relative energy (kJ/mol) |
| --- | --- | --- |
| 1 | differs in other angles | 0.00 |
| 2 | differs in other angles | 15.82 |
| 3 | differs in other angles | 16.96 |
| 4 | differs in other angles | 21.52 |

C1CC[C@@H]2[C@H](C1)[C@@H]1CCNC[C@@H]21:

| conformer | shape | relative energy (kJ/mol) |
| --- | --- | --- |
| 1 | differs in other angles | 0.00 |
| 2 | differs in other angles | 1.05 |
| 3 | differs in other angles | 14.67 |
| 4 | differs in other angles | 16.79 |

C#CC/C(=C/C(F)(F)F)C1CC1:

| conformer | shape | relative energy (kJ/mol) |
| --- | --- | --- |
| 1 | C2-C3-C4-C5 0°; C4-C5-C6-F7 87°; C3-C4-C10-C11 63° | 0.00 |
| 2 | C2-C3-C4-C5 -120°; C4-C5-C6-F7 -35°; C3-C4-C10-C11 64° | 3.32 |
| 3 | C2-C3-C4-C5 98°; C4-C5-C6-F7 -159°; C3-C4-C10-C11 119° | 7.09 |

O=C(CF)[C@@H](O)F:

| conformer | shape | relative energy (kJ/mol) |
| --- | --- | --- |
| 1 | O1-C2-C3-F4 161°; O1-C2-C5-O6 -10°; C2-C5-O6-H11 23°; hydrogen bond O6-H···O1 2.10 Å | 0.00 |
| 2 | O1-C2-C3-F4 2°; O1-C2-C5-O6 -7°; C2-C5-O6-H11 19°; hydrogen bond O6-H···O1 2.07 Å | 4.04 |
| 3 | O1-C2-C3-F4 -160°; O1-C2-C5-O6 117°; C2-C5-O6-H11 55° | 7.28 |
| 4 | O1-C2-C3-F4 -10°; O1-C2-C5-O6 -133°; C2-C5-O6-H11 64° | 24.97 |

NC[C@@H]1CCC[C@@H]2CCC[C@@]21S(=O)(=O)CC(F)(F)F:

| conformer | shape | relative energy (kJ/mol) |
| --- | --- | --- |
| 1 | H20-N1-C2-C3 172°; N1-C2-C3-C4 -174°; C10-C11-S12-O13 86°; C11-S12-C15-C16 -163°; S12-C15-C16-F17 72°; C2 on C3 equatorial; C8 on C7 equatorial; C10 on C11 axial; S12 on C11 equatorial | 0.00 |
| 2 | H20-N1-C2-C3 -93°; N1-C2-C3-C4 -143°; C10-C11-S12-O13 70°; C11-S12-C15-C16 -164°; S12-C15-C16-F17 -51°; hydrogen bond N1-H···O14 2.09 Å | 0.73 |
| 3 | H20-N1-C2-C3 70°; N1-C2-C3-C4 -65°; C10-C11-S12-O13 -48°; C11-S12-C15-C16 -74°; S12-C15-C16-F17 65° | 6.89 |

NC[C@@H]1CCC[C@@H]2CCC[C@]21S(=O)(=O)CC(F)(F)F:

| conformer | shape | relative energy (kJ/mol) |
| --- | --- | --- |
| 1 | H20-N1-C2-C3 58°; N1-C2-C3-C4 -175°; C10-C11-S12-O13 -67°; C11-S12-C15-C16 151°; S12-C15-C16-F17 49°; C2 on C3 equatorial; C8 on C7 equatorial; C10 on C11 equatorial; S12 on C11 axial | 0.00 |
| 2 | H20-N1-C2-C3 75°; N1-C2-C3-C4 -64°; C10-C11-S12-O13 -67°; C11-S12-C15-C16 157°; S12-C15-C16-F17 168°; C2 on C3 equatorial; C8 on C7 equatorial; C10 on C11 equatorial; S12 on C11 axial | 14.08 |
| 3 | H20-N1-C2-C3 -85°; N1-C2-C3-C4 -173°; C10-C11-S12-O13 -67°; C11-S12-C15-C16 164°; S12-C15-C16-F17 -74°; C2 on C3 equatorial; C8 on C7 equatorial; C10 on C11 equatorial; S12 on C11 axial; hydrogen bond N1-H···O14 2.25 Å | 19.73 |
| 4 | H20-N1-C2-C3 160°; N1-C2-C3-C4 -174°; C10-C11-S12-O13 172°; C11-S12-C15-C16 88°; S12-C15-C16-F17 69°; C2 on C3 equatorial; C8 on C7 equatorial; C10 on C11 equatorial; S12 on C11 axial | 20.64 |
| 5 | H20-N1-C2-C3 75°; N1-C2-C3-C4 -72°; C10-C11-S12-O13 -172°; C11-S12-C15-C16 -109°; S12-C15-C16-F17 -66°; C2 on C3 equatorial; C8 on C7 equatorial; C10 on C11 equatorial; S12 on C11 axial | 22.60 |